# Conformers of CS/C=C\[C@@H](C=O)NC(C)=O, computed (gas phase, atoms numbered as in the SMILES, hydrogens last, ±0.4 kJ/mol)

conformer: shape, relative energy (kJ/mol)
1: C1-S2-C3-C4 146°; C3-C4-C5-C6 91°; C4-C5-C6-O7 121°; C4-C5-N8-C9 78°; C5-N8-C9-C10 174°, 0.0
2: C1-S2-C3-C4 145°; C3-C4-C5-C6 92°; C4-C5-C6-O7 121°; C4-C5-N8-C9 77°; C5-N8-C9-C10 176°, 0.7
3: C1-S2-C3-C4 163°; C3-C4-C5-C6 -77°; C4-C5-C6-O7 124°; C4-C5-N8-C9 71°; C5-N8-C9-C10 180°, 5.3
4: C1-S2-C3-C4 -164°; C3-C4-C5-C6 178°; C4-C5-C6-O7 -17°; C4-C5-N8-C9 145°; C5-N8-C9-C10 -172°, 8.7